Computed electron affinities of radicals (gas phase, 298.15 K, machine-learned potential, ±0.6 kcal/mol):

radical	anion	electron affinity (kcal/mol)
COC(=O)N1CCOC([NH])C1	COC(=O)N1CCOC([NH-])C1	37.8
[CH2]C(=O)NC1CN(C(=O)OC)CCO1	[CH2-]C(=O)NC1CN(C(=O)OC)CCO1	42.7
COC(=O)N1CCOC([N]C(C)=O)C1	COC(=O)N1CCOC([N-]C(C)=O)C1	71.9
COC1CN(C([O])=O)CCO1	COC1CN(C(=O)[O-])CCO1	80.7